Conformers (calculated, gas phase, atoms numbered as in the SMILES, hydrogens last, machine-learned potential, ±0.1 kcal/mol)

CC(C)(C)[C@@H]1CCCC[C@H]1C(F)(F)F:

conformer: shape | energy above the lowest (kcal/mol)
- 1: C1-C2-C5-C6 -170°; C9-C10-C11-F12 -53° | 0.00
- 2: C1-C2-C5-C6 73°; C9-C10-C11-F12 66° | 1.62
- 3: C1-C2-C5-C6 79°; C9-C10-C11-F12 -43°; C2 on C5 equatorial; C11 on C10 equatorial | 1.71

CC(C)(C)[C@@H]1CCCC[C@@H]1C(N)=O:

- 1: C1-C2-C5-C6 -68°; C9-C10-C11-N12 110°; C10-C11-N12-H33 -171°; C2 on C5 equatorial; C11 on C10 axial | 0.00
- 2: C1-C2-C5-C6 -65°; C9-C10-C11-N12 -57°; C10-C11-N12-H33 -175°; C2 on C5 equatorial; C11 on C10 axial | 2.44
- 3: C1-C2-C5-C6 -171°; C9-C10-C11-N12 101°; C10-C11-N12-H33 -171° | 5.64
- 4: C1-C2-C5-C6 180°; C9-C10-C11-N12 -58°; C10-C11-N12-H33 10° | 7.60